Geometry (calculated, gas phase, Å, at the energy minimum):

21
C7H10O3S
H 0.49 1.37 1.30
C -3.02 2.15 -0.15
O -1.82 1.73 0.50
O -1.01 1.11 -1.50
S 1.68 -3.09 0.01
C 1.15 -1.47 0.74
H 2.84 -1.98 -1.95
C 0.27 0.67 0.50
H -0.37 -0.69 2.14
C -0.89 1.20 -0.31
H 0.67 -1.09 -1.30
H -0.98 -1.16 0.54
C 1.46 -0.85 -0.58
O 1.44 0.54 -0.31
H -3.47 1.32 -0.68
C -0.13 -0.75 1.08
H 3.55 -1.53 -0.36
H -2.80 2.95 -0.86
H 1.93 -1.20 1.45
C 2.64 -1.76 -0.91
H -3.67 2.51 0.64

Structure: COC(=O)[C@H]1C[C@H]2SC[C@@H]2O1

21
C7H10O3S
S 0.73 3.41 0.61
H -0.14 -1.26 1.52
H 1.62 0.34 1.68
H 0.86 -2.78 -2.47
O -1.26 0.35 0.81
H 0.75 -4.24 -1.44
C -0.14 -0.55 0.69
C -0.65 1.60 1.08
C 0.59 1.60 0.25
C 1.20 0.29 0.67
O 0.27 -2.53 -0.49
H -0.73 -3.45 -2.06
H -0.37 1.65 2.14
C -0.26 -1.31 -0.62
H 1.93 -0.14 -0.01
H 0.30 1.54 -0.80
H -1.52 3.06 -0.31
C -1.10 3.00 0.69
O -0.72 -0.87 -1.64
C 0.29 -3.30 -1.70
H -1.66 3.58 1.41

Structure: COC(=O)[C@H]1C[C@@H]2SC[C@H]2O1

21
C7H10O3S
C -0.24 -0.06 0.04
H -0.60 -0.24 1.06
H 2.34 2.02 -0.03
S 1.26 1.94 2.19
C -0.29 2.63 1.49
O -0.72 1.17 -0.47
H -0.32 -3.58 -1.81
H 1.77 -0.59 0.73
O -0.64 -2.34 -0.18
H 1.66 -0.09 -0.97
H -0.86 -4.34 -0.29
C -0.98 -3.50 -0.95
H 0.10 3.01 -0.66
H -0.38 3.70 1.63
C -0.70 -1.18 -0.85
O -1.03 -1.09 -2.00
C 0.09 2.20 0.06
H -2.01 -3.42 -1.30
H -1.19 2.13 1.86
C 1.29 0.09 0.04
C 1.46 1.55 0.41

Structure: COC(=O)[C@H]1C[C@@H]2SC[C@@H]2O1

36
C12H14N4O5S
H -5.62 0.33 0.15
C -2.06 -1.36 0.93
N 1.64 -1.03 1.10
N 3.47 0.47 -0.73
H -2.07 -3.30 -0.13
H 3.13 4.62 -2.21
C -5.21 -0.30 -0.63
O -4.15 -1.11 -0.11
C 0.27 -0.14 -0.72
H 0.49 -2.78 -0.80
C 2.85 1.22 0.20
C -0.82 -0.63 1.46
C 2.57 2.55 0.08
H 2.32 -1.60 0.60
H -0.53 -1.00 2.44
O 1.40 1.10 2.34
C -3.12 -0.42 0.41
O -3.08 0.78 0.45
C 3.00 3.12 -1.12
H -4.83 0.33 -1.43
H -1.76 -1.91 -1.16
C 0.32 -1.01 0.49
H 2.05 3.11 0.84
H 4.32 0.57 -2.60
N 0.22 0.51 -1.67
H -5.95 -0.99 -1.00
N 3.62 2.43 -2.07
O 2.78 4.42 -1.34
O 3.57 -0.12 2.30
S 2.38 0.32 1.66
H -0.97 0.44 1.52
H -2.53 -1.93 1.74
C 3.82 1.14 -1.82
C -1.57 -2.33 -0.17
C -0.07 -2.44 0.07
H 0.15 -3.08 0.92

Structure: COC(=O)[C@H]1CC[C@](C#N)(NS(=O)(=O)c2cc(O)ncn2)C1

36
C16H15BrN2O2
C -0.11 -2.82 -0.24
H -2.27 -0.87 2.42
H -0.00 -3.72 0.36
H -2.31 -3.17 1.44
H 1.91 0.84 4.41
H 1.00 4.95 -3.78
C 0.92 4.04 -3.21
C 1.83 3.75 -2.20
N 1.80 2.64 -1.45
C 0.68 -0.45 -0.28
N -2.13 -0.84 -2.36
C 0.54 -1.66 0.53
C 2.33 0.70 3.42
C -0.27 -1.36 1.81
C -0.08 3.11 -3.45
H 3.37 0.41 3.47
H -0.19 -2.24 2.45
C 0.82 1.77 -1.71
H -3.40 -2.10 0.57
H 0.43 -2.98 -1.18
H 2.21 1.61 2.84
C -1.73 -1.09 1.50
H 2.63 4.44 -1.98
C -2.35 -2.29 0.79
H -2.00 -3.57 -0.91
H -1.80 -0.20 0.87
H 1.54 -1.98 0.83
C 0.78 0.57 -0.91
C -0.15 1.95 -2.70
H -0.92 1.21 -2.86
C -1.61 -2.63 -0.51
O -0.26 0.74 3.00
O 1.66 -0.38 2.75
Br -1.35 3.43 -4.80
C -1.87 -1.62 -1.54
C 0.35 -0.21 2.58

Structure: COC(=O)[C@H]1CC[C@@H](C#N)C[C@H]1C#Cc1cc(Br)ccn1

37
C11H21NO3Si
H 2.51 0.04 0.46
H 2.18 -4.13 -0.34
H -0.55 1.69 1.31
C -1.30 2.74 -1.71
N -0.46 1.64 0.30
H 1.88 -1.00 3.37
C -1.78 4.30 -3.37
H 0.24 -0.04 -0.76
H 3.34 -2.00 3.24
C -0.54 0.22 -0.05
H -2.13 3.54 -4.07
C -1.62 2.30 -0.29
H -3.52 1.45 -1.05
O -0.54 -0.17 2.31
H 3.44 -4.15 0.88
H -3.16 1.15 0.66
H 2.61 -1.12 -0.87
C 0.04 -2.06 0.97
H -2.36 5.21 -3.47
C 2.27 -1.97 3.04
H 1.79 -2.74 3.66
C -0.37 -0.64 1.20
C -1.94 -0.03 -0.68
H 3.88 -1.07 0.35
O -1.96 3.87 -2.02
Si 1.91 -2.24 1.24
O -0.60 2.14 -2.48
H -2.41 -0.93 -0.30
H -1.83 -0.14 -1.76
C 2.81 -0.98 0.20
H -0.73 4.50 -3.57
H -0.46 -2.70 1.70
H 1.83 -4.72 1.28
H -0.22 -2.39 -0.04
H -1.90 3.18 0.29
C 2.38 -3.97 0.72
C -2.72 1.23 -0.34

Structure: COC(=O)[C@H]1CC[C@H](C(=O)C[Si](C)(C)C)N1